# Computed enthalpies of homolysis (isolated molecules, 298.15 K, some bonds left out, machine-learned potential, ±0.02 eV)

## CS(=O)(=O)CSCO

bond	radicals formed	enthalpy of homolysis (eV)
O-H	CS(=O)(=O)CSC[O] + [H]	4.690
C-H	[CH2]S(=O)(=O)CSCO + [H]	4.568
C-H	CS(=O)(=O)[CH]SCO + [H]	4.061
C-O	[CH2]SCS(C)(=O)=O + [OH]	4.011
C-H	CS(=O)(=O)CS[CH]O + [H]	3.954
C-S	[CH2]S(C)(=O)=O + OC[S]	3.465
C-S	CS(=O)(=O)C[S] + [CH2]O	3.355
C-S	[CH3] + O=[S](=O)CSCO	3.206
C-S	C[S](=O)=O + [CH2]SCO	2.951

## CCCNC(=O)C(N)[N+](=O)[O-]

bond	radicals formed	enthalpy of homolysis (eV)
N-H	CCC[N]C(=O)C(N)[N+](=O)[O-] + [H]	4.704
N-H	CCCNC(=O)C([NH])[N+](=O)[O-] + [H]	4.510
C-N	CCC[NH] + NC([C]=O)[N+](=O)[O-]	4.428
C-H	[CH2]CCNC(=O)C(N)[N+](=O)[O-] + [H]	4.416
C-N	[CH2]CC + [NH]C(=O)C(N)[N+](=O)[O-]	4.316
C-H	C[CH]CNC(=O)C(N)[N+](=O)[O-] + [H]	4.302
C-H	CC[CH]NC(=O)C(N)[N+](=O)[O-] + [H]	4.037
C-C	[CH3] + [CH2]CNC(=O)C(N)[N+](=O)[O-]	3.907
C-N	CCCNC(=O)[CH][N+](=O)[O-] + [NH2]	3.770
C-C	[CH2]C + [CH2]NC(=O)C(N)[N+](=O)[O-]	3.599
C-H	CCCNC(=O)[C](N)[N+](=O)[O-] + [H]	3.259
C-C	CCCN[C]=O + N[CH][N+](=O)[O-]	3.092
C-N	CCCNC(=O)[CH]N + O=[N+][O-]	2.179

## CS(=O)(=O)CNc1cccc(F)c1

bond	radicals formed	enthalpy of homolysis (eV)
C-F	CS(=O)(=O)CNc1c[c]ccc1 + [F]	5.485
C-H	CS(=O)(=O)CNc1cc[c]c(F)c1 + [H]	5.045
C-H	CS(=O)(=O)CNc1[c]c(F)ccc1 + [H]	4.979
C-H	CS(=O)(=O)CNc1[c]ccc(F)c1 + [H]	4.906
C-H	CS(=O)(=O)CNc1c[c]cc(F)c1 + [H]	4.906
C-H	[CH2]S(=O)(=O)CNc1cccc(F)c1 + [H]	4.526
C-N	CS(=O)(=O)C[NH] + Fc1c[c]ccc1	4.419
N-H	CS(=O)(=O)C[N]c1cccc(F)c1 + [H]	3.885
C-H	CS(=O)(=O)[CH]Nc1cccc(F)c1 + [H]	3.815
C-N	[CH2]S(C)(=O)=O + [NH]c1cccc(F)c1	3.336
C-S	[CH3] + O=[S](=O)CNc1cccc(F)c1	2.980
C-S	C[S](=O)=O + [CH2]Nc1cccc(F)c1	2.734

## C=CCCC(C)(OC)OC

bond	radicals formed	enthalpy of homolysis (eV)
C-H	[CH]=CCCC(C)(OC)OC + [H]	4.815
C-H	C=[C]CCC(C)(OC)OC + [H]	4.677
C-H	[CH2]C(CCC=C)(OC)OC + [H]	4.446
C-H	C=CC[CH]C(C)(OC)OC + [H]	4.320
C-C	[CH]=C + [CH2]CC(C)(OC)OC	4.314
C-H	[CH2]OC(C)(CCC=C)OC + [H]	4.223
C-O	C=CCC[C](C)OC + C[O]	3.888
C-C	C=CCC[C](OC)OC + [CH3]	3.802
C-C	[CH2]CC=C + CO[C](C)OC	3.790
C-H	C=C[CH]CC(C)(OC)OC + [H]	3.662
C-O	C=CCCC(C)([O])OC + [CH3]	3.607
C-C	[CH2]C=C + [CH2]C(C)(OC)OC	3.286

## COC(=O)c1nc(S(C)(=O)=O)ncc1C(=O)O

bond	radicals formed	enthalpy of homolysis (eV)
O-H	COC(=O)c1nc(S(C)(=O)=O)ncc1C([O])=O + [H]	4.871
C-O	COC(=O)c1nc(S(C)(=O)=O)ncc1[C]=O + [OH]	4.751
C-H	COC(=O)c1nc(S(C)(=O)=O)n[c]c1C(=O)O + [H]	4.730
C-H	[CH2]S(=O)(=O)c1ncc(C(=O)O)c(C(=O)OC)n1 + [H]	4.559
C-C	COC(=O)c1[c]cnc(S(C)(=O)=O)n1 + O=[C]O	4.498
C-H	[CH2]OC(=O)c1nc(S(C)(=O)=O)ncc1C(=O)O + [H]	4.364
C-C	CO[C]=O + CS(=O)(=O)c1n[c]c(C(=O)O)cn1	4.183
C-O	C[O] + CS(=O)(=O)c1ncc(C(=O)O)c([C]=O)n1	4.041
C-O	[CH3] + CS(=O)(=O)c1ncc(C(=O)O)c(C([O])=O)n1	3.986
C-S	COC(=O)c1nc([S](=O)=O)ncc1C(=O)O + [CH3]	3.244
C-S	COC(=O)c1n[c]ncc1C(=O)O + C[S](=O)=O	3.178

## C#CCCC(=N)O

bond	radicals formed	enthalpy of homolysis (eV)
C-H	[C]#CCCC(=N)O + [H]	5.796
C-C	[C]#C + [CH2]CC(=N)O	5.402
C-O	C#CCC[C]=N + [OH]	4.638
O-H	C#CCCC(=N)[O] + [H]	4.370
N-H	C#CCCC(=[N])O + [H]	4.304
C-C	C#CC[CH2] + N=[C]O	4.153
C-H	C#CC[CH]C(=N)O + [H]	4.030
C-H	C#C[CH]CC(=N)O + [H]	3.866
C-C	C#C[CH2] + [CH2]C(=N)O	3.117

## N#CC1CN([N+](=O)[O-])CCO1

bond	radicals formed	enthalpy of homolysis (eV)
C-C	[C]#N + O=[N+]([O-])N1C[CH]OCC1	4.895
C-H	N#CC1CN([N+](=O)[O-])C[CH]O1 + [H]	4.298
C-H	N#CC1CN([N+](=O)[O-])[CH]CO1 + [H]	4.122
C-H	N#CC1[CH]N([N+](=O)[O-])CCO1 + [H]	4.114
C-H	N#C[C]1CN([N+](=O)[O-])CCO1 + [H]	3.888
N-N	N#CC1C[N]CCO1 + O=[N+][O-]	2.021

## O=C=C(CCCO)CC(=O)O

bond	radicals formed	enthalpy of homolysis (eV)
C-O	O=[C]CC(=C=O)CCCO + [OH]	4.780
O-H	[O]CCCC(=C=O)CC(=O)O + [H]	4.626
C-H	O=C=C(C[CH]CO)CC(=O)O + [H]	4.340
C-O	[CH2]CCC(=C=O)CC(=O)O + [OH]	4.211
C-H	O=C=C(CC[CH]O)CC(=O)O + [H]	4.112
C-C	O=C=[C]CC(=O)O + [CH2]CCO	4.050
C-C	[CH2]CC(=C=O)CC(=O)O + [CH2]O	3.876
C-H	O=C=C([CH]CCO)CC(=O)O + [H]	3.875
C-C	O=C=[C]CCCO + [CH2]C(=O)O	3.760
C-C	[CH2]C(=C=O)CC(=O)O + [CH2]CO	3.567
C-C	[CH2]C(=C=O)CCCO + O=[C]O	3.561
C-H	O=C=C([CH]C(=O)O)CCCO + [H]	3.482